Effects of one substituent (computed, gas phase, 298.15 K, ±0.5 kcal/mol)

Addition of methanol to the carbonyl group with CO:

| substituent | molecule | product | reaction enthalpy (kcal/mol) |
| --- | --- | --- | --- |
| methylsulfonyl | CS(=O)(=O)CC(=O)CO | COC(O)(CO)CS(C)(=O)=O | -12.3 |
| mercapto | O=C(CO)CS | COC(O)(CO)CS | -12.3 |
| cyano | N#CCC(=O)CO | COC(O)(CO)CC#N | -12.2 |
| carbamoyl | NC(=O)CC(=O)CO | COC(O)(CO)CC(N)=O | -11.9 |
| acetoxy | CC(=O)OCC(=O)CO | COC(O)(CO)COC(C)=O | -11.8 |
| trifluoromethyl | O=C(CO)CC(F)(F)F | COC(O)(CO)CC(F)(F)F | -11.7 |
| fluoro | O=C(CO)CF | COC(O)(CO)CF | -11.6 |
| dimethylamino | CN(C)CC(=O)CO | COC(O)(CO)CN(C)C | -11.2 |
| oxiranyl | O=C(CO)CC1CO1 | COC(O)(CO)CC1CO1 | -11.2 |
| 4-pyridyl | O=C(CO)Cc1ccncc1 | COC(O)(CO)Cc1ccncc1 | -11.1 |
| chloro | O=C(CO)CCl | COC(O)(CO)CCl | -11.0 |
| propynyl | CC#CCC(=O)CO | CC#CCC(O)(CO)OC | -11.0 |
| 2-thienyl | O=C(CO)Cc1cccs1 | COC(O)(CO)Cc1cccs1 | -11.0 |
| 4-chlorophenyl | O=C(CO)Cc1ccc(Cl)cc1 | COC(O)(CO)Cc1ccc(Cl)cc1 | -10.7 |
| 4-fluorophenyl | O=C(CO)Cc1ccc(F)cc1 | COC(O)(CO)Cc1ccc(F)cc1 | -10.7 |
| 2-furyl | O=C(CO)Cc1ccco1 | COC(O)(CO)Cc1ccco1 | -10.7 |
| methoxymethyl | COCCC(=O)CO | COCCC(O)(CO)OC | -10.7 |
| phenyl | O=C(CO)Cc1ccccc1 | COC(O)(CO)Cc1ccccc1 | -10.6 |
| 4-methoxyphenyl | COc1ccc(CC(=O)CO)cc1 | COc1ccc(CC(O)(CO)OC)cc1 | -10.3 |
| 4-(trifluoromethyl)phenyl | O=C(CO)Cc1ccc(C(F)(F)F)cc1 | COC(O)(CO)Cc1ccc(C(F)(F)F)cc1 | -10.1 |
| 4-cyanophenyl | N#Cc1ccc(CC(=O)CO)cc1 | COC(O)(CO)Cc1ccc(C#N)cc1 | -10.0 |
| H | CC(=O)CO | COC(C)(O)CO | -10.0 |
| difluoromethyl | O=C(CO)CC(F)F | COC(O)(CO)CC(F)F | -9.7 |
| chloromethyl | O=C(CO)CCCl | COC(O)(CO)CCCl | -9.6 |
| phenoxy | O=C(CO)COc1ccccc1 | COC(O)(CO)COc1ccccc1 | -9.6 |
| methylsulfinyl | CS(=O)CC(=O)CO | COC(O)(CO)CS(C)=O | -9.4 |
| ethyl | CCCC(=O)CO | CCCC(O)(CO)OC | -9.4 |
| methyl | CCC(=O)CO | CCC(O)(CO)OC | -9.4 |
| 4-methylphenyl | Cc1ccc(CC(=O)CO)cc1 | COC(O)(CO)Cc1ccc(C)cc1 | -9.3 |
| fluoromethyl | O=C(CO)CCF | COC(O)(CO)CCF | -9.1 |
| cyclopropyl | O=C(CO)CC1CC1 | COC(O)(CO)CC1CC1 | -8.9 |
| hydroxymethyl | O=C(CO)CCO | COC(O)(CO)CCO | -8.4 |
| dimethylphosphino | CP(C)CC(=O)CO | COC(O)(CO)CP(C)C | -8.4 |
| carboxymethyl | O=C(O)CCC(=O)CO | COC(O)(CO)CCC(=O)O | -8.0 |
| cyclobutyl | O=C(CO)CC1CCC1 | COC(O)(CO)CC1CCC1 | -7.6 |
| silyl | O=C(CO)C[SiH3] | COC(O)(CO)C[SiH3] | -7.4 |
| 2-hydroxyethyl | O=C(CO)CCCO | COC(O)(CO)CCCO | -6.9 |
| allyl | C=CCCC(=O)CO | C=CCCC(O)(CO)OC | -6.5 |
| tert-butyl | CC(C)(C)CC(=O)CO | COC(O)(CO)CC(C)(C)C | -5.7 |
| trimethylsilyl | C[Si](C)(C)CC(=O)CO | COC(O)(CO)C[Si](C)(C)C | -4.3 |

Bond dissociation enthalpy:

| substituent | molecule | product | bond dissociation enthalpy (kcal/mol) |
| --- | --- | --- | --- |
| dimethylamino | CN(C)c1ccc(C(C)(C)C)nn1 | CN(C)c1c[c]c(C(C)(C)C)nn1 + [H] | 109.4 |
| tert-butyl | CC(C)(C)c1ccc(C(C)(C)C)nn1 | CC(C)(C)c1[c]cc(C(C)(C)C)nn1 + [H] | 109.5 |
| isopropyl | CC(C)c1ccc(C(C)(C)C)nn1 | CC(C)c1c[c]c(C(C)(C)C)nn1 + [H] | 109.6 |
| ethyl | CCc1ccc(C(C)(C)C)nn1 | CCc1c[c]c(C(C)(C)C)nn1 + [H] | 109.7 |
| aminomethyl | CC(C)(C)c1ccc(CN)nn1 | CC(C)(C)c1[c]cc(CN)nn1 + [H] | 109.7 |
| methyl | Cc1ccc(C(C)(C)C)nn1 | Cc1c[c]c(C(C)(C)C)nn1 + [H] | 109.7 |
| cyclopropyl | CC(C)(C)c1ccc(C2CC2)nn1 | CC(C)(C)c1[c]cc(C2CC2)nn1 + [H] | 109.8 |
| amino | CC(C)(C)c1ccc(N)nn1 | CC(C)(C)c1[c]cc(N)nn1 + [H] | 109.8 |
| phenyl | CC(C)(C)c1ccc(-c2ccccc2)nn1 | CC(C)(C)c1[c]cc(-c2ccccc2)nn1 + [H] | 109.8 |
| benzyl | CC(C)(C)c1ccc(Cc2ccccc2)nn1 | CC(C)(C)c1[c]cc(Cc2ccccc2)nn1 + [H] | 109.8 |
| H | CC(C)(C)c1cccnn1 | CC(C)(C)c1[c]ccnn1 + [H] | 109.9 |
| vinyl | C=Cc1ccc(C(C)(C)C)nn1 | C=Cc1c[c]c(C(C)(C)C)nn1 + [H] | 110.0 |
| methylthio | CSc1ccc(C(C)(C)C)nn1 | CSc1c[c]c(C(C)(C)C)nn1 + [H] | 110.1 |
| methoxy | COc1ccc(C(C)(C)C)nn1 | COc1c[c]c(C(C)(C)C)nn1 + [H] | 110.1 |
| ethynyl | C#Cc1ccc(C(C)(C)C)nn1 | C#Cc1c[c]c(C(C)(C)C)nn1 + [H] | 110.1 |
| bromo | CC(C)(C)c1ccc(Br)nn1 | CC(C)(C)c1[c]cc(Br)nn1 + [H] | 110.2 |
| acetyl | CC(=O)c1ccc(C(C)(C)C)nn1 | CC(=O)c1c[c]c(C(C)(C)C)nn1 + [H] | 110.2 |
| mercapto | CC(C)(C)c1ccc(S)nn1 | CC(C)(C)c1[c]cc(S)nn1 + [H] | 110.3 |
| trifluoromethyl | CC(C)(C)c1ccc(C(F)(F)F)nn1 | CC(C)(C)c1[c]cc(C(F)(F)F)nn1 + [H] | 110.3 |
| methoxycarbonyl | COC(=O)c1ccc(C(C)(C)C)nn1 | COC(=O)c1c[c]c(C(C)(C)C)nn1 + [H] | 110.3 |
| chloro | CC(C)(C)c1ccc(Cl)nn1 | CC(C)(C)c1[c]cc(Cl)nn1 + [H] | 110.4 |
| formyl | CC(C)(C)c1ccc(C=O)nn1 | CC(C)(C)c1[c]cc(C=O)nn1 + [H] | 110.5 |
| acetoxy | CC(=O)Oc1ccc(C(C)(C)C)nn1 | CC(=O)Oc1c[c]c(C(C)(C)C)nn1 + [H] | 110.5 |
| hydroxy | CC(C)(C)c1ccc(O)nn1 | CC(C)(C)c1[c]cc(O)nn1 + [H] | 110.5 |
| acetamido | CC(=O)Nc1ccc(C(C)(C)C)nn1 | CC(=O)Nc1c[c]c(C(C)(C)C)nn1 + [H] | 110.5 |
| hydroxymethyl | CC(C)(C)c1ccc(CO)nn1 | CC(C)(C)c1[c]cc(CO)nn1 + [H] | 110.6 |
| carbamoyl | CC(C)(C)c1ccc(C(N)=O)nn1 | CC(C)(C)c1[c]cc(C(N)=O)nn1 + [H] | 110.6 |
| fluoro | CC(C)(C)c1ccc(F)nn1 | CC(C)(C)c1[c]cc(F)nn1 + [H] | 110.7 |
| cyano | CC(C)(C)c1ccc(C#N)nn1 | CC(C)(C)c1[c]cc(C#N)nn1 + [H] | 110.8 |
| methylsulfonyl | CC(C)(C)c1ccc(S(C)(=O)=O)nn1 | CC(C)(C)c1[c]cc(S(C)(=O)=O)nn1 + [H] | 110.8 |
| carboxy | CC(C)(C)c1ccc(C(=O)O)nn1 | CC(C)(C)c1[c]cc(C(=O)O)nn1 + [H] | 111.2 |
| nitro | CC(C)(C)c1ccc([N+](=O)[O-])nn1 | CC(C)(C)c1[c]cc([N+](=O)[O-])nn1 + [H] | 111.2 |

| substituent | molecule | product | bond dissociation enthalpy (kcal/mol) |
| --- | --- | --- | --- |
| carboxy | O=C(O)CC(=O)C(=O)O | O=[C]O + [CH2]C(=O)C(=O)O | 82.6 |
| difluoromethyl | O=C(O)CC(=O)C(F)F | O=[C]O + [CH2]C(=O)C(F)F | 83.4 |
| formyl | O=CC(=O)CC(=O)O | [CH2]C(=O)C=O + O=[C]O | 83.4 |
| H | O=CCC(=O)O | [CH2]C=O + O=[C]O | 83.5 |
| bromo | O=C(O)CC(=O)Br | O=[C]O + [CH2]C(=O)Br | 84.0 |
| chloro | O=C(O)CC(=O)Cl | O=[C]O + [CH2]C(=O)Cl | 84.1 |
| hydroxymethyl | O=C(O)CC(=O)CO | O=[C]O + [CH2]C(=O)CO | 84.3 |
| 4-pyridyl | O=C(O)CC(=O)c1ccncc1 | O=[C]O + [CH2]C(=O)c1ccncc1 | 84.3 |
| fluoro | O=C(O)CC(=O)F | O=[C]O + [CH2]C(=O)F | 84.5 |
| fluoromethyl | O=C(O)CC(=O)CF | O=[C]O + [CH2]C(=O)CF | 84.5 |
| 4-(trifluoromethyl)phenyl | O=C(O)CC(=O)c1ccc(C(F)(F)F)cc1 | O=[C]O + [CH2]C(=O)c1ccc(C(F)(F)F)cc1 | 84.6 |
| trimethylsilyl | C[Si](C)(C)C(=O)CC(=O)O | [CH2]C(=O)[Si](C)(C)C + O=[C]O | 84.9 |
| dimethylphosphino | CP(C)C(=O)CC(=O)O | [CH2]C(=O)P(C)C + O=[C]O | 85.0 |
| propargyl | C#CCC(=O)CC(=O)O | C#CCC([CH2])=O + O=[C]O | 85.3 |
| methyl | CC(=O)CC(=O)O | [CH2]C(C)=O + O=[C]O | 85.4 |
| 2-thienyl | O=C(O)CC(=O)c1cccs1 | O=[C]O + [CH2]C(=O)c1cccs1 | 85.6 |
| isopropyl | CC(C)C(=O)CC(=O)O | [CH2]C(=O)C(C)C + O=[C]O | 85.7 |
| cyclopropyl | O=C(O)CC(=O)C1CC1 | O=[C]O + [CH2]C(=O)C1CC1 | 85.9 |
| hydroxy | malonic acid (O=C(O)CC(=O)O) | O=[C]O + [CH2]C(=O)O | 86.1 |
| 4-methoxyphenyl | COc1ccc(C(=O)CC(=O)O)cc1 | [CH2]C(=O)c1ccc(OC)cc1 + O=[C]O | 86.4 |
| methoxy | COC(=O)CC(=O)O | [CH2]C(=O)OC + O=[C]O | 86.8 |
| 4-aminophenyl | Nc1ccc(C(=O)CC(=O)O)cc1 | [CH2]C(=O)c1ccc(N)cc1 + O=[C]O | 87.0 |
| acetamido | CC(=O)NC(=O)CC(=O)O | [CH2]C(=O)NC(C)=O + O=[C]O | 87.8 |